## Conformers, calculated (isolated molecules, atoms numbered as in the SMILES, hydrogens last, ±0.1 kcal/mol)

### O=C(O)[C@H]1C[C@@H]1/C=C\c1ccc(C(F)(F)F)cc1

{"conformer": "1", "shape": "O1-C2-O3-H19 1°; O1-C2-C4-C5 -31°; C5-C6-C7-C8 166°; C7-C8-C9-C10 36°; C11-C12-C13-F14 -98°", "energy_above_the_lowest_kcal_per_mol": 0.00}
{"conformer": "2", "shape": "O1-C2-O3-H19 1°; O1-C2-C4-C5 -29°; C5-C6-C7-C8 163°; C7-C8-C9-C10 -143°; C11-C12-C13-F14 61°", "energy_above_the_lowest_kcal_per_mol": 0.00}
{"conformer": "3", "shape": "O1-C2-O3-H19 0°; O1-C2-C4-C5 -40°; C5-C6-C7-C8 -122°; C7-C8-C9-C10 -37°; C11-C12-C13-F14 -49°", "energy_above_the_lowest_kcal_per_mol": 0.81}
{"conformer": "4", "shape": "O1-C2-O3-H19 0°; O1-C2-C4-C5 -34°; C5-C6-C7-C8 47°; C7-C8-C9-C10 35°; C11-C12-C13-F14 6°", "energy_above_the_lowest_kcal_per_mol": 1.36}

### NC(=O)C[C@H](C(=O)O)c1ccc([N+](=O)[O-])cc1

{"conformer": "1", "shape": "H18-N1-C2-O3 167°; N1-C2-C4-C5 167°; C2-C4-C5-C6 -62°; C4-C5-C6-O7 -28°; C5-C6-O8-H23 178°", "energy_above_the_lowest_kcal_per_mol": 0.00}
{"conformer": "2", "shape": "H18-N1-C2-O3 -180°; N1-C2-C4-C5 -148°; C2-C4-C5-C6 -169°; C4-C5-C6-O7 -20°; C5-C6-O8-H23 178°", "energy_above_the_lowest_kcal_per_mol": 0.13}
{"conformer": "3", "shape": "H18-N1-C2-O3 -179°; N1-C2-C4-C5 -163°; C2-C4-C5-C6 -83°; C4-C5-C6-O7 -111°; C5-C6-O8-H23 -4°; hydrogen bond O8-H···O3 1.73 Å", "energy_above_the_lowest_kcal_per_mol": 1.47}
{"conformer": "4", "shape": "H18-N1-C2-O3 -1°; N1-C2-C4-C5 154°; C2-C4-C5-C6 59°; C4-C5-C6-O7 -141°; C5-C6-O8-H23 179°", "energy_above_the_lowest_kcal_per_mol": 1.97}

### C#CCNC(=O)NC(=C)C

{"conformer": "1", "shape": "C2-C3-N4-C5 -175°; C3-N4-C5-O6 9°; N4-C5-N7-C8 -8°; C5-N7-C8-C9 -24°", "energy_above_the_lowest_kcal_per_mol": 0.00}
{"conformer": "2", "shape": "C2-C3-N4-C5 176°; C3-N4-C5-O6 10°; N4-C5-N7-C8 -179°; C5-N7-C8-C9 -5°", "energy_above_the_lowest_kcal_per_mol": 0.69}
{"conformer": "3", "shape": "C2-C3-N4-C5 86°; C3-N4-C5-O6 14°; N4-C5-N7-C8 -178°; C5-N7-C8-C9 -5°", "energy_above_the_lowest_kcal_per_mol": 0.70}
{"conformer": "4", "shape": "C2-C3-N4-C5 -179°; C3-N4-C5-O6 8°; N4-C5-N7-C8 -178°; C5-N7-C8-C9 153°", "energy_above_the_lowest_kcal_per_mol": 0.93}
{"conformer": "5", "shape": "C2-C3-N4-C5 80°; C3-N4-C5-O6 153°; N4-C5-N7-C8 -179°; C5-N7-C8-C9 -4°", "energy_above_the_lowest_kcal_per_mol": 1.43}

### CS[C@H]1CC[C@H](SCc2nnncc2NO)[C@@H]2[C@H](CNC[C@@H]2Cl)C1

{"conformer": "1", "shape": "C1-S2-C3-C4 58°; C5-C6-S7-C8 88°; C6-S7-C8-C9 66°; S7-C8-C9-N10 74°; C13-C14-N15-O16 18°; C6 on C17 equatorial; C24 on C18 equatorial; Cl23 on C22 axial", "energy_above_the_lowest_kcal_per_mol": 0.00}
{"conformer": "2", "shape": "C1-S2-C3-C4 -72°; C5-C6-S7-C8 103°; C6-S7-C8-C9 -50°; S7-C8-C9-N10 -72°; C13-C14-N15-O16 20°; C6 on C17 equatorial; C24 on C18 equatorial; Cl23 on C22 axial", "energy_above_the_lowest_kcal_per_mol": 0.16}
{"conformer": "3", "shape": "C1-S2-C3-C4 -71°; C5-C6-S7-C8 138°; C6-S7-C8-C9 -139°; S7-C8-C9-N10 -113°; C13-C14-N15-O16 17°; C6 on C17 equatorial; C24 on C18 equatorial; Cl23 on C22 axial", "energy_above_the_lowest_kcal_per_mol": 0.50}
{"conformer": "4", "shape": "C1-S2-C3-C4 -57°; C5-C6-S7-C8 105°; C6-S7-C8-C9 -59°; S7-C8-C9-N10 111°; C13-C14-N15-O16 -16°", "energy_above_the_lowest_kcal_per_mol": 0.98}
{"conformer": "5", "shape": "C1-S2-C3-C4 -62°; C5-C6-S7-C8 -65°; C6-S7-C8-C9 -178°; S7-C8-C9-N10 -116°; C13-C14-N15-O16 16°; C6 on C17 equatorial; C24 on C18 equatorial; Cl23 on C22 axial", "energy_above_the_lowest_kcal_per_mol": 1.89}

### CS[C@H]1CC[C@@H](SCc2nnncc2NO)[C@H]2[C@H](CNC[C@H]2Cl)C1

{"conformer": "1", "shape": "C1-S2-C3-C4 -74°; C5-C6-S7-C8 -86°; C6-S7-C8-C9 62°; S7-C8-C9-N10 -117°; C13-C14-N15-O16 17°; C6 on C17 equatorial; C24 on C18 axial; Cl23 on C22 axial", "energy_above_the_lowest_kcal_per_mol": 0.00}
{"conformer": "2", "shape": "C1-S2-C3-C4 61°; C5-C6-S7-C8 -67°; C6-S7-C8-C9 -59°; S7-C8-C9-N10 112°; C13-C14-N15-O16 -16°; C6 on C17 axial; C24 on C18 equatorial; Cl23 on C22 equatorial", "energy_above_the_lowest_kcal_per_mol": 0.41}
{"conformer": "3", "shape": "C1-S2-C3-C4 72°; C5-C6-S7-C8 86°; C6-S7-C8-C9 -58°; S7-C8-C9-N10 115°; C13-C14-N15-O16 -17°; C6 on C17 axial; C24 on C18 equatorial; Cl23 on C22 equatorial", "energy_above_the_lowest_kcal_per_mol": 1.85}
{"conformer": "4", "shape": "C1-S2-C3-C4 54°; C5-C6-S7-C8 -163°; C6-S7-C8-C9 65°; S7-C8-C9-N10 -89°; C13-C14-N15-O16 129°; C6 on C17 equatorial; C24 on C18 axial; Cl23 on C22 axial", "energy_above_the_lowest_kcal_per_mol": 2.55}
{"conformer": "5", "shape": "C1-S2-C3-C4 164°; C5-C6-S7-C8 -110°; C6-S7-C8-C9 53°; S7-C8-C9-N10 78°; C13-C14-N15-O16 1°; C6 on C17 equatorial; C24 on C18 axial; Cl23 on C22 axial", "energy_above_the_lowest_kcal_per_mol": 2.75}

### CS[C@H]1CC[C@@H](SCc2nnncc2NO)[C@H]2[C@@H](CNC[C@@H]2Cl)C1

{"conformer": "1", "shape": "C1-S2-C3-C4 63°; C5-C6-S7-C8 -79°; C6-S7-C8-C9 161°; S7-C8-C9-N10 113°; C13-C14-N15-O16 -18°; C6 on C17 equatorial; C24 on C18 equatorial; Cl23 on C22 equatorial", "energy_above_the_lowest_kcal_per_mol": 0.00}
{"conformer": "2", "shape": "C1-S2-C3-C4 71°; C5-C6-S7-C8 -100°; C6-S7-C8-C9 57°; S7-C8-C9-N10 -107°; C13-C14-N15-O16 15°", "energy_above_the_lowest_kcal_per_mol": 1.38}
{"conformer": "3", "shape": "C1-S2-C3-C4 163°; C5-C6-S7-C8 -156°; C6-S7-C8-C9 177°; S7-C8-C9-N10 -115°; C13-C14-N15-O16 -31°; C6 on C17 equatorial; C24 on C18 equatorial; Cl23 on C22 equatorial", "energy_above_the_lowest_kcal_per_mol": 1.60}
{"conformer": "4", "shape": "C1-S2-C3-C4 -59°; C5-C6-S7-C8 -67°; C6-S7-C8-C9 -46°; S7-C8-C9-N10 122°; C13-C14-N15-O16 144°", "energy_above_the_lowest_kcal_per_mol": 2.38}
{"conformer": "5", "shape": "C1-S2-C3-C4 -74°; C5-C6-S7-C8 -156°; C6-S7-C8-C9 -81°; S7-C8-C9-N10 -21°; C13-C14-N15-O16 -129°; C6 on C17 equatorial; C24 on C18 equatorial; Cl23 on C22 equatorial", "energy_above_the_lowest_kcal_per_mol": 2.86}